## Calculated bond strengths of NC(CO)C1CC1 (isolated molecules, 298.15 K, from a machine-learned potential, ±1.8 kJ/mol)

| bond | radicals formed | bond dissociation enthalpy (kJ/mol) |
| --- | --- | --- |
| C-H | NC(CO)C1[CH]C1 + [H] | 455.1 |
| C-H | NC(CO)[C]1CC1 + [H] | 446.8 |
| O-H | NC(C[O])C1CC1 + [H] | 444.0 |
| N-H | [NH]C(CO)C1CC1 + [H] | 424.5 |
| C-O | [CH2]C(N)C1CC1 + [OH] | 405.7 |
| C-H | NC([CH]O)C1CC1 + [H] | 392.3 |
| C-C | N[CH]CO + [CH]1CC1 | 392.2 |
| C-H | N[C](CO)C1CC1 + [H] | 387.2 |
| C-N | [NH2] + OC[CH]C1CC1 | 363.9 |
| C-C | N[CH]C1CC1 + [CH2]O | 342.2 |